Reaction energies, computed (gas phase, 298.15 K, ±0.03 eV)

reaction	ΔH (eV)	Gibbs energy of reaction (eV)
C=CCCCCCC=C + Br (hydrogen bromide) → C=CCCCCCCCBr	-0.745	-0.282
C=CCCCCCC=C + ClCl (chlorine) → C=CCCCCC(Cl)C=C + Cl (hydrogen chloride)	-1.346	-1.315
C=CCCCCCC=C + [H][H] (hydrogen) → C=CCCCCCCC	-1.284	-0.918
C=CCCCCCC=C + C=CC=C (1,3-butadiene) → C=CCCCCCC1CC=CCC1	-1.691	-1.023
C=CCCCCCC=C + O (water) → C=CCCCCCCCO	-0.324	0.179
C=CCCCCCC=C + Cl (hydrogen chloride) → C=CCCCCCC(C)Cl	-0.770	-0.279
C=CCCCCCC=C + Br (hydrogen bromide) → C=CCCCCCC(C)Br	-0.866	-0.381
C=CCCCCCC=C + C (methane) → 2 C=CCCC	0.113	0.012